**Bond strengths, computed (gas phase, 298.15 K, from a machine-learned potential, ±0.4 kcal/mol)**

**CC(C)(C)[SiH2]Cc1ccc(F)cc1**

bond: radicals formed; bond dissociation enthalpy (kcal/mol)
C-C: [CH3] (methyl radical) + C[C](C)[SiH2]Cc1ccc(F)cc1; 82.3
C-Si: C[C](C)C (tert-butyl radical) + Fc1ccc(C[SiH2])cc1; 81.7
C-Si: CC(C)(C)[SiH2] + [CH2]c1ccc(F)cc1; 77.2
C-C: [CH2][SiH2]C(C)(C)C + Fc1cc[c]cc1; 102.2
C-F: CC(C)(C)[SiH2]Cc1cc[c]cc1 + [F] (fluorine atom); 126.5
C-H: [CH2]C(C)(C)[SiH2]Cc1ccc(F)cc1 + [H] (hydrogen atom); 99.1
Si-H: CC(C)(C)[SiH]Cc1ccc(F)cc1 + [H] (hydrogen atom); 93.1
C-H: CC(C)(C)[SiH2][CH]c1ccc(F)cc1 + [H] (hydrogen atom); 87.8
C-H: CC(C)(C)[SiH2]Cc1[c]cc(F)cc1 + [H] (hydrogen atom); 112.7
C-H: CC(C)(C)[SiH2]Cc1c[c]c(F)cc1 + [H] (hydrogen atom); 115.0

**CC(C)C[SiH2]F**

C-C: [CH3] (methyl radical) + C[CH]C[SiH2]F; 85.6
C-C: C[CH]C (isopropyl radical) + [CH2][SiH2]F; 84.7
C-Si: [CH2]C(C)C + F[SiH2]; 90.7
F-Si: CC(C)C[SiH2] + [F] (fluorine atom); 155.2
C-H: [CH2]C(C)C[SiH2]F + [H] (hydrogen atom); 101.9
C-H: C[C](C)C[SiH2]F + [H] (hydrogen atom); 94.7
C-H: CC(C)[CH][SiH2]F + [H] (hydrogen atom); 97.2
Si-H: CC(C)C[SiH]F + [H] (hydrogen atom); 94.6

**CC(C)C[SiH3]**

C-C: [CH3] (methyl radical) + C[CH]C[SiH3]; 86.0
C-C: C[CH]C (isopropyl radical) + [CH2][SiH3]; 84.6
C-Si: [CH2]C(C)C + [SiH3]; 85.4
C-H: [CH2]C(C)C[SiH3] + [H] (hydrogen atom); 101.9
C-H: C[C](C)C[SiH3] + [H] (hydrogen atom); 94.7
C-H: CC(C)[CH][SiH3] + [H] (hydrogen atom); 97.6
Si-H: CC(C)C[SiH2] + [H] (hydrogen atom); 92.3

**CC(C)[SiH2]CC#N**

C-C: [CH3] (methyl radical) + C[CH][SiH2]CC#N; 84.3
C-Si: C[CH]C (isopropyl radical) + N#CC[SiH2]; 85.4
C-Si: CC(C)[SiH2] + [CH2]C#N; 83.7
C-C: [CH2][SiH2]C(C)C + [C]#N; 120.7
C-H: [CH2]C(C)[SiH2]CC#N + [H] (hydrogen atom); 98.9
C-H: C[C](C)[SiH2]CC#N + [H] (hydrogen atom); 93.2
Si-H: CC(C)[SiH]CC#N + [H] (hydrogen atom); 93.5
C-H: CC(C)[SiH2][CH]C#N + [H] (hydrogen atom); 92.9

**CCC[SiH2]CC(C)=O**

C-C: [CH3] (methyl radical) + [CH2]C[SiH2]CC(C)=O; 86.4
C-C: [CH2]C (ethyl radical) + [CH2][SiH2]CC(C)=O; 85.6
C-Si: [CH2]CC + CC(=O)C[SiH2]; 87.7
C-Si: CCC[SiH2] + [CH2]C(C)=O; 84.6
C-C: [CH2][SiH2]CCC + C[C]=O (acetyl radical); 83.5
C-C: CCC[SiH2]C[C]=O + [CH3] (methyl radical); 84.2
C-H: [CH2]CC[SiH2]CC(C)=O + [H] (hydrogen atom); 100.7
C-H: C[CH]C[SiH2]CC(C)=O + [H] (hydrogen atom); 96.1
C-H: CC[CH][SiH2]CC(C)=O + [H] (hydrogen atom); 97.0
Si-H: CCC[SiH]CC(C)=O + [H] (hydrogen atom); 92.1
C-H: CCC[SiH2][CH]C(C)=O + [H] (hydrogen atom); 94.5
C-H: [CH2]C(=O)C[SiH2]CCC + [H] (hydrogen atom); 95.9

**CCC[SiH2]OC(F)(F)F**

C-C: [CH3] (methyl radical) + [CH2]C[SiH2]OC(F)(F)F; 87.1
C-C: [CH2]C (ethyl radical) + [CH2][SiH2]OC(F)(F)F; 86.5
C-Si: [CH2]CC + FC(F)(F)O[SiH2]; 91.1
O-Si: CCC[SiH2] + [O]C(F)(F)F; 129.8
C-O: CCC[SiH2][O] + F[C](F)F; 116.7
C-F: CCC[SiH2]O[C](F)F + [F] (fluorine atom); 127.9
C-H: [CH2]CC[SiH2]OC(F)(F)F + [H] (hydrogen atom); 101.7
C-H: C[CH]C[SiH2]OC(F)(F)F + [H] (hydrogen atom); 96.7
C-H: CC[CH][SiH2]OC(F)(F)F + [H] (hydrogen atom); 97.1
Si-H: CCC[SiH]OC(F)(F)F + [H] (hydrogen atom); 94.5

**CC[SiH2]C**

C-C: [CH3] (methyl radical) + [CH2][SiH2]C; 86.3
C-Si: [CH2]C (ethyl radical) + C[SiH2]; 86.4
C-Si: CC[SiH2] + [CH3] (methyl radical); 90.2
C-H: [CH2]C[SiH2]C + [H] (hydrogen atom); 98.5
C-H: C[CH][SiH2]C + [H] (hydrogen atom); 97.0
Si-H: CC[SiH]C + [H] (hydrogen atom); 93.5
C-H: [CH2][SiH2]CC + [H] (hydrogen atom); 101.3

**CC[SiH2]C(=O)OC**

C-C: [CH3] (methyl radical) + [CH2][SiH2]C(=O)OC; 87.0
C-Si: [CH2]C (ethyl radical) + COC(=O)[SiH2]; 86.1
C-Si: CC[SiH2] + CO[C]=O; 85.2
C-O: CC[SiH2][C]=O + C[O] (methoxy radical); 93.9
C-O: CC[SiH2]C([O])=O + [CH3] (methyl radical); 70.5
C-H: [CH2]C[SiH2]C(=O)OC + [H] (hydrogen atom); 98.9
C-H: C[CH][SiH2]C(=O)OC + [H] (hydrogen atom); 97.4
Si-H: CC[SiH]C(=O)OC + [H] (hydrogen atom); 91.4
C-H: [CH2]OC(=O)[SiH2]CC + [H] (hydrogen atom); 99.1